Computed conformers of N#CCC(=O)Nc1cccc(C(F)(F)F)c1 (gas phase, atoms numbered as in the SMILES, hydrogens last, ±0.1 kcal/mol)

conformer,shape,relative energy (kcal/mol)
1,C2-C3-C4-O5 178°; C3-C4-N6-C7 -180°; C4-N6-C7-C8 0°; C10-C11-C12-F13 74°,0.00
2,C2-C3-C4-O5 -178°; C3-C4-N6-C7 180°; C4-N6-C7-C8 -179°; C10-C11-C12-F13 159°,0.09
3,C2-C3-C4-O5 55°; C3-C4-N6-C7 -178°; C4-N6-C7-C8 -4°; C10-C11-C12-F13 97°,3.78
4,C2-C3-C4-O5 -89°; C3-C4-N6-C7 0°; C4-N6-C7-C8 -59°; C10-C11-C12-F13 -142°,5.02
5,C2-C3-C4-O5 -90°; C3-C4-N6-C7 5°; C4-N6-C7-C8 125°; C10-C11-C12-F13 -136°,5.55